Calculated isomers of C14H24N4O2S2 (gas phase, 298.15 K, from a machine-learned potential, ±1.3 kJ/mol)

isomer: enthalpy above the lowest of these (kJ/mol)
CO[C@@H]1C[C@@H](SC[C@@H]2CCN[C@@H](C#N)CCN2)S[C@@H]1C(N)=O: 14.6
CO[C@@H]1C[C@@H](SC[C@H]2CCN[C@@H](C#N)CCN2)S[C@@H]1C(N)=O: 8.5
CO[C@@H]1C[C@@H](SC[C@@H]2CCN[C@H](C#N)CCN2)S[C@@H]1C(N)=O: 7.9
CO[C@@H]1C[C@@H](SC[C@H]2CCN[C@H](C#N)CCN2)S[C@H]1C(N)=O: 0.0